# Electron affinities of radicals, computed (gas phase, 298.15 K, from a machine-learned potential, ±2 kJ/mol)

radical	anion	electron affinity (kJ/mol)
C=Cc1cccnc1C([O])=O	C=Cc1cccnc1C(=O)[O-]	352.7
C=Cc1cccnc1C[O]	C=Cc1cccnc1C[O-]	216.5
C=Cc1cccnc1[O]	C=Cc1cccnc1[O-]	268.2
C=Cc1ncccc1C([NH])=O	C=Cc1ncccc1C([NH-])=O	316.1